**Binding of pairs of molecules, calculated (gas phase, best geometry found, against the relaxed molecules far apart, machine-learned potential, ±0.4 kJ/mol)**

{"pair": "CC(C)=O (acetone) with FF (fluorine)", "energy_gained_on_contact_kj_per_mol": 7, "closest_contact": "O···F 2.59 Å"}
{"pair": "Nc1ccc[nH]1 with CC=O (acetaldehyde)", "energy_gained_on_contact_kj_per_mol": 30, "closest_contact": "H···O 1.97 Å"}